Bonds broken and formed, computed (gas phase, 298.15 K, bond dissociation enthalpies in kcal/mol, ±0.5 kcal/mol)

C=CCCOCOCC + O -> C=CO + CCOCOCC; broken C-C in C=CCCOCOCC 100.8, O-H in O 118.6; formed C-O in C=CO 109.7, C-H in CCOCOCC 102.4; ΔH 219.4 - 212.1 = 7.3 kcal/mol